Reaction enthalpies from bond strengths, computed (gas phase, 298.15 K, bond dissociation enthalpies in kcal/mol, ±0.5 kcal/mol):

O=CCNC(=O)NCCl + OO -> O=C(O)CNC(=O)NCCl + O: ΔH -87.6 kcal/mol
  broken: C-H in O=CCNC(=O)NCCl 92.0, O-O in OO 50.1
  formed: C-O in O=C(O)CNC(=O)NCCl 111.1, H-O in O 118.6

CSc1csc(C(C)=O)n1 + S -> CS + CC(=O)c1nc(S)cs1: ΔH 3.8 kcal/mol
  broken: C-S in CSc1csc(C(C)=O)n1 68.0, S-H in S 90.9
  formed: C-S in CS 74.4, S-H in CC(=O)c1nc(S)cs1 80.7